# Calculated isomers of C7H13NOS (gas phase, 298.15 K, ±0.009 eV)

| isomer | relative enthalpy (eV) |
| --- | --- |
| C1C[C@H]2COCS[C@@H]2CN1 | 0.000 |
| C1C[C@H]2COCS[C@H]2CN1 | 0.031 |